# Tautomers (computed, gas phase, 298.15 K, machine-learned potential, ±3 kJ/mol)

| tautomer A | tautomer B | ΔH (A to B) (kJ/mol) | ΔG (A to B) (kJ/mol) |
| --- | --- | --- | --- |
| C=CC1CC(=O)N(C2CC2)C1 | C=CC1C=C(O)N(C2CC2)C1 | 109.4 | 111.0 |
| N#CC1CC(C#N)C(=O)O1 | N#CC1=C(O)OC(C#N)C1 | 59.2 | 58.7 |
| CC(=O)NCN(C)C(=O)CC(C)(C)C | C=C(O)NCN(C)C(=O)CC(C)(C)C | 107.8 | 111.6 |
| CC(=O)NCN(C)C(=O)CC(C)(C)C | CC(O)=NCN(C)C(=O)CC(C)(C)C | 43.2 | 49.1 |
| CC(=O)NCN(C)C(=O)CC(C)(C)C | CC(=O)NCN(C)C(O)=CC(C)(C)C | 116.4 | 115.2 |
| CC(=O)NCN(C)C(=O)CC(C)(C)C | CC(O)=NCN(C)C(O)=CC(C)(C)C | 164.8 | 168.6 |
| CN(C)C1C=CC=CC1=O | CN(C)c1ccccc1O | -104.7 | -102.6 |
| CN(C)C1C=CC=CC1=O | CN(C)C1=CC=CCC1=O | -27.6 | -28.0 |
| CC(=O)Oc1cc(F)on1 | C=C(O)Oc1cc(F)on1 | 95.8 | 99.4 |
| CC(=O)Oc1ccc2cc(O)oc2c1 | CC(=O)Oc1ccc2c(c1)OC(=O)C2 | -58.1 | -57.5 |
| CC(=O)Oc1ccc2cc(O)oc2c1 | C=C(O)Oc1ccc2cc(O)oc2c1 | 100.7 | 103.0 |
| CC(=O)Oc1ccc2cc(O)oc2c1 | C=C(O)Oc1ccc2c(c1)OC(=O)C2 | 44.2 | 46.8 |